# Computed reaction energies (isolated molecules, 298.15 K, machine-learned potential, ±3 kJ/mol)

| reaction | type | heat of reaction (kJ/mol) | Gibbs energy of reaction (kJ/mol) | log10 K |
| --- | --- | --- | --- | --- |
| C=Cc1cc(CC)cs1 + O → CCc1csc(C(C)O)c1 | addition of water to the C=C bond | -37 | 10 | -1.8 |
| C=Cc1cc(CC)cs1 + BrBr → CCc1csc(C(Br)CBr)c1 | addition of bromine to the C=C bond | -105 | -57 | 9.9 |
| C=Cc1cc(CC)cs1 + Cl → CCc1csc(CCCl)c1 | addition of hydrogen chloride to the C=C bond | -49 | -6 | 1.0 |
| C=Cc1cc(CC)cs1 + Br → CCc1csc(CCBr)c1 | addition of hydrogen bromide to the C=C bond | -58 | -15 | 2.6 |
| C=Cc1cc(CC)cs1 + O[N+](=O)[O-] → C=Cc1cc(CC)c([N+](=O)[O-])s1 + O | nitration of the aromatic ring with nitric acid | -115 | -107 | 18.8 |
| C=Cc1cc(CC)cs1 + ClCl → C=Cc1cc(CC)c(Cl)s1 + Cl | chlorination of the aromatic ring | -111 | -109 | 19.1 |
| C=Cc1cc(CC)cs1 + ClCl → C=Cc1cc(C(C)Cl)cs1 + Cl | chlorination of a saturated carbon | -127 | -123 | 21.6 |
| C=Cc1cc(CC)cs1 + [H][H] → CCc1csc(CC)c1 | hydrogenation of the C=C bond | -114 | -78 | 13.7 |
| CC(=O)Nc1cnns1 + ClCl → CC(=O)Nc1snnc1Cl + Cl | chlorination of the aromatic ring | -119 | -117 | 20.4 |
| CC(=O)Nc1cnns1 + O → CC(=O)O + Nc1cnns1 | hydrolysis of the C(=O)-N bond | 13 | 7 | -1.2 |
| CC(=O)Nc1cnns1 + ClCl → O=C(CCl)Nc1cnns1 + Cl | chlorination of a saturated carbon | -108 | -104 | 18.2 |
| CC(=O)Nc1cnns1 + C → CC + O=CNc1cnns1 | exchange of groups with methane | 41 | 40 | -7.1 |
| CC(=O)Nc1cnns1 + O[N+](=O)[O-] → CC(=O)Nc1snnc1[N+](=O)[O-] + O | nitration of the aromatic ring with nitric acid | -122 | -115 | 20.1 |
| CC(=O)CC(C)c1ccccc1 + C#N → CC(CC(C)(O)C#N)c1ccccc1 | addition of hydrogen cyanide to the carbonyl group | -51 | 0 | 0.0 |
| CC(=O)CC(C)c1ccccc1 + ClCl → CC(=O)C(Cl)C(C)c1ccccc1 + Cl | chlorination of a saturated carbon | -120 | -115 | 20.2 |
| CC(=O)CC(C)c1ccccc1 + O → CC(CC(C)(O)O)c1ccccc1 | hydration of the carbonyl group | -24 | 28 | -4.8 |
| CC(=O)CC(C)c1ccccc1 + NO → CC(CC(C)c1ccccc1)=NO + O | oxime formation | -48 | -39 | 6.8 |
| CC(=O)CC(C)c1ccccc1 + O[N+](=O)[O-] → CC(=O)CC(C)c1ccccc1[N+](=O)[O-] + O | nitration of the aromatic ring with nitric acid | -115 | -109 | 19.0 |
| CC(=O)CC(C)c1ccccc1 + O[N+](=O)[O-] → CC(=O)CC(C)c1cccc([N+](=O)[O-])c1 + O | nitration of the aromatic ring with nitric acid | -132 | -125 | 21.9 |
| CC(=O)CC(C)c1ccccc1 + [H][H] → CC(O)CC(C)c1ccccc1 | hydrogenation of the C=O bond | -58 | -21 | 3.6 |
| CC(=O)CC(C)c1ccccc1 + ClCl → CC(=O)CC(C)c1ccc(Cl)cc1 + Cl | chlorination of the aromatic ring | -124 | -121 | 21.3 |
| CCNS(=O)(=O)CF + ClCl → CC(Cl)NS(=O)(=O)CF + Cl | chlorination of a saturated carbon | -136 | -131 | 23.0 |
| CCNS(=O)(=O)CF + C → CC + CNS(=O)(=O)CF | exchange of groups with methane | 19 | 16 | -2.8 |
| CCNS(=O)(=O)CF + ClCl → O=S(=O)(CF)NCCCl + Cl | chlorination of a saturated carbon | -117 | -114 | 19.9 |
| C#Cc1oc(C(N)=O)cc1NC(C)=O + O → C#Cc1oc(C(=O)O)cc1NC(C)=O + N | hydrolysis of the C(=O)-N bond | 15 | 17 | -3.0 |
| C#Cc1oc(C(N)=O)cc1NC(C)=O + C → C#Cc1oc(C)cc1NC(C)=O + NC=O | exchange of groups with methane | 27 | 18 | -3.1 |
| C#Cc1oc(C(N)=O)cc1NC(C)=O + O[N+](=O)[O-] → C#Cc1oc(C(N)=O)c([N+](=O)[O-])c1NC(C)=O + O | nitration of the aromatic ring with nitric acid | -79 | -69 | 12.0 |
| C#Cc1oc(C(N)=O)cc1NC(C)=O + [H][H] → C=Cc1oc(C(N)=O)cc1NC(C)=O | hydrogenation of the C#C bond to C=C | -176 | -140 | 24.6 |
| C#Cc1oc(C(N)=O)cc1NC(C)=O + ClCl → C#Cc1oc(C(N)=O)c(Cl)c1NC(C)=O + Cl | chlorination of the aromatic ring | -92 | -89 | 15.6 |
| C#Cc1oc(C(N)=O)cc1NC(C)=O + ClCl → C#Cc1oc(C(N)=O)cc1NC(=O)CCl + Cl | chlorination of a saturated carbon | -111 | -105 | 18.4 |
| C#Cc1oc(C(N)=O)cc1NC(C)=O + O → C#Cc1oc(C(N)=O)cc1N + CC(=O)O | hydrolysis of the C(=O)-N bond | 7 | 2 | -0.4 |
| C#Cc1oc(C(N)=O)cc1NC(C)=O + C → C#C + CC(=O)Nc1cc(C(N)=O)oc1C | exchange of groups with methane | 27 | 27 | -4.7 |
| FC(F)(F)OC1CCCc2ncoc2C1 + O[N+](=O)[O-] → O=[N+]([O-])c1nc2c(o1)CC(OC(F)(F)F)CCC2 + O | nitration of the aromatic ring with nitric acid | -83 | -77 | 13.4 |
| FC(F)(F)OC1CCCc2ncoc2C1 + ClCl → FC(F)(F)OC1(Cl)CCCc2ncoc2C1 + Cl | chlorination of a saturated carbon | -112 | -106 | 18.5 |
| FC(F)(F)OC1CCCc2ncoc2C1 + ClCl → FC(F)(F)OC1CCCc2ncoc2C1Cl + Cl | chlorination of a saturated carbon | -115 | -111 | 19.4 |
| FC(F)(F)OC1CCCc2ncoc2C1 + ClCl → FC(F)(F)OC1CCCc2nc(Cl)oc2C1 + Cl | chlorination of the aromatic ring | -109 | -106 | 18.5 |